Calculated conformers (isolated molecules, atoms numbered as in the SMILES, hydrogens last, ±0.4 kJ/mol)

**CC(=O)N[C@H]1CSCN[C@@H]1[N+](=O)[O-]**

conformer	shape	energy above the lowest (kJ/mol)
1	C1-C2-N4-C5 -171°; C2-N4-C5-C6 -66°; N9-C10-N11-O12 -52°; N4 on C5 equatorial; N11 on C10 equatorial	0.0
2	C1-C2-N4-C5 172°; C2-N4-C5-C6 76°; N9-C10-N11-O12 -40°; N4 on C5 equatorial; N11 on C10 equatorial; hydrogen bond N4-H···O13 2.26 Å	0.5
3	C1-C2-N4-C5 -180°; C2-N4-C5-C6 164°; N9-C10-N11-O12 172°; N4 on C5 axial; N11 on C10 axial	2.3
4	C1-C2-N4-C5 -176°; C2-N4-C5-C6 -62°; N9-C10-N11-O12 66°; N4 on C5 equatorial; N11 on C10 equatorial	12.6
5	C1-C2-N4-C5 4°; C2-N4-C5-C6 117°; N9-C10-N11-O12 -59°; N4 on C5 equatorial; N11 on C10 equatorial	16.0

**CC(=O)N[C@H]1Cc2c(F)cccc2O1**

conformer	shape	energy above the lowest (kJ/mol)
1	C1-C2-N4-C5 175°; C2-N4-C5-C6 78°	0.0
2	C1-C2-N4-C5 173°; C2-N4-C5-C6 78°	0.0
3	C1-C2-N4-C5 174°; C2-N4-C5-C6 76°	0.0
4	C1-C2-N4-C5 171°; C2-N4-C5-C6 80°	0.2
5	C1-C2-N4-C5 -17°; C2-N4-C5-C6 175°	1.2